## Computed tautomeric equilibria (gas phase, 298.15 K, ±1.5 kJ/mol)

tautomer A: tautomer B, ΔH (A to B) (kJ/mol), ΔG (A to B) (kJ/mol), B at equilibrium (%)
C#CCC1=C(O)OC1: C#CCC1COC1=O, -130.8, -130.6, >99
C=CC1=C(O)OC1: C=CC1COC1=O, -108.5, -107.5, >99
C=CCC1=C(O)OC1: C=CCC1COC1=O, -134.6, -130.7, >99
CC(=O)OC1=C(O)OC1: CC(=O)OC1COC1=O, -127.8, -129.0, >99
C=C(O)OC1COC1=O: CC(=O)OC1COC1=O, -109.5, -112.4, >99
C=C(O)OC1=C(O)OC1: CC(=O)OC1COC1=O, -261.9, -265.2, >99
CCC1=C(O)OC1: CCC1COC1=O, -135.6, -131.4, >99
COC(=O)C1=C(O)OC1: COC(=O)C1COC1=O, -91.7, -91.4, >99
COC(O)=C1COC1=O: COC(=O)C1COC1=O, -81.8, -82.1, >99
CS(=O)C1=C(O)OC1: CS(=O)C1COC1=O, -114.1, -113.7, >99
CSC1=C(O)OC1: CSC1COC1=O, -120.7, -117.9, >99
N#CCC1=C(O)OC1: N#CCC1COC1=O, -125.3, -125.4, >99
NC(O)=C1COC1=O: NC(=O)C1COC1=O, -72.1, -72.2, >99
N=C(O)C1COC1=O: NC(=O)C1COC1=O, -57.9, -58.4, >99
N=C(O)C1=C(O)OC1: NC(=O)C1COC1=O, -157.9, -158.1, >99
O=C1OCC1=C(O)O: O=C(O)C1COC1=O, -72.8, -73.6, >99
O=C(O)C1=C(O)OC1: O=C(O)C1COC1=O, -87.5, -87.6, >99